**Electron affinities of radicals, calculated (gas phase, 298.15 K, machine-learned potential, ±2 kJ/mol)**

{"radical": "CC(C)(C)C1CCCC1C[NH]", "anion": "CC(C)(C)C1CCCC1C[NH-]", "electron_affinity_kj_per_mol": 84.8}
{"radical": "CC(C)(C)C1CCCC1[NH]", "anion": "CC(C)(C)C1CCCC1[NH-]", "electron_affinity_kj_per_mol": 92.0}
{"radical": "CC(C)(C)C1CCCC1O[O]", "anion": "CC(C)(C)C1CCCC1O[O-]", "electron_affinity_kj_per_mol": 130.6}
{"radical": "CC(C)(C)C1CCC[C]1C(N)=O", "anion": "CC(C)(C)C1CCC[C-]1C(N)=O", "electron_affinity_kj_per_mol": 142.0}
{"radical": "CC(C)(C)C1CCC[C]1S(C)(=O)=O", "anion": "CC(C)(C)C1CCC[C-]1S(C)(=O)=O", "electron_affinity_kj_per_mol": 187.7}
{"radical": "CC(C)(C)C1CCC[C]1C(=O)OO", "anion": "CC(C)(C)C1CCC[C-]1C(=O)OO", "electron_affinity_kj_per_mol": 196.6}
{"radical": "CC(C)(C)C1CCCC1C(=O)O[O]", "anion": "CC(C)(C)C1CCCC1C(=O)O[O-]", "electron_affinity_kj_per_mol": 217.8}
{"radical": "[CH2]S(=O)(=O)C1CCCC1C(C)(C)C", "anion": "[CH2-]S(=O)(=O)C1CCCC1C(C)(C)C", "electron_affinity_kj_per_mol": 221.2}
{"radical": "CC(C)(C)C1CCCC1C([NH])=O", "anion": "CC(C)(C)C1CCCC1C([NH-])=O", "electron_affinity_kj_per_mol": 283.6}